Calculated positions (Å), displacements from the relaxed shape (Å), forces (eV/Å, ±0.009) and work on the way back, half of force times distance (eV), distorted molecules. Atoms in the order of the SMILES, hydrogens last

COC(=O)/C=C\CN:

{"atoms": ["C", "O", "C", "O", "C", "C", "C", "N", "H", "H", "H", "H", "H", "H", "H", "H", "H"],
 "positions": [[-2.972, 0.342, -0.971], [-2.137, -0.599, -0.169], [-0.874, -0.129, -0.215], [-0.436, 0.865, -0.757], [-0.01, -1.073, 0.597], [1.326, -1.066, 0.63], [2.23, -0.071, -0.053], [2.343, 1.296, 0.604], [-3.994, -0.109, -0.92], [-2.941, 1.326, -0.464], [-2.664, 0.377, -1.956], [-0.501, -1.815, 1.105], [1.815, -1.78, 1.329], [1.88, 0.179, -1.008], [3.192, -0.445, -0.079], [1.372, 1.73, 0.563], [2.495, 1.162, 1.614]],
 "displacements": [[0.016, 0.017, -0.023], [-0.019, -0.042, 0.064], [-0.028, 0.002, -0.07], [0.03, -0.048, -0.135], [0.015, 0.02, -0.015], [0.013, -0.016, -0.025], [0.021, -0.019, -0.017], [0.041, 0.048, -0.022], [-0.03, 0.039, 0.006], [0.08, 0.028, 0.001], [-0.021, -0.071, 0.016], [0.066, 0.046, -0.039], [0.012, 0.024, 0.067], [0.027, 0.055, 0.041], [-0.019, 0.026, 0.028], [-0.015, 0.049, -0.043], [-0.066, 0.031, 0.017]],
 "forces": [[-1.846, -0.974, 3.162], [-0.14, 2.162, -1.759], [1.95, -1.371, 1.392], [-1.138, -0.42, 0.005], [0.577, 1.626, -1.594], [0.514, 0.338, 0.692], [-1.38, 1.654, 1.783], [-1.809, -0.367, 0.544], [0.884, 0.542, 0.031], [-0.077, -0.597, -0.565], [0.891, 0.156, -1.814], [-1.295, -1.527, 1.2], [-0.377, 0.407, -0.695], [-0.38, -0.101, -1.455], [1.966, -0.825, -0.286], [1.604, -0.748, -0.08], [0.055, 0.044, -0.563]],
 "work": [[0.059], [0.1], [0.077], [0.007], [-0.033], [0.008], [0.045], [0.052], [0.003], [0.012], [0.029], [0.101], [0.021], [0.038], [0.033], [0.029], [0.006]]}

Sum of the work: 0.589 eV. Energy above the relaxed shape: 0.584 eV

NC[C@H](O)/C=C\C(=O)[N+](=O)[O-]:

{"atoms": ["N", "C", "C", "O", "C", "C", "C", "O", "N", "O", "O", "H", "H", "H", "H", "H", "H", "H", "H"],
 "positions": [[2.745, -0.728, 0.788], [1.639, 0.151, 0.474], [0.803, -0.431, -0.687], [1.654, -0.827, -1.739], [-0.198, 0.524, -1.203], [-1.421, 0.77, -0.734], [-1.959, 0.115, 0.453], [-1.423, -0.586, 1.221], [-3.454, 0.386, 0.68], [-3.997, -0.257, 1.569], [-3.987, 1.231, 0.013], [3.477, -0.307, 1.267], [2.391, -1.499, 1.389], [2.081, 1.073, 0.085], [0.974, 0.418, 1.271], [0.323, -1.318, -0.306], [2.427, -1.172, -1.317], [0.129, 1.022, -2.118], [-2.087, 1.474, -1.181]],
 "displacements": [[0.047, 0.042, 0.011], [0.012, -0.016, 0.023], [0.003, 0.026, -0.01], [0.005, -0.022, 0.01], [0.004, 0.01, 0.001], [0.0, -0.021, -0.022], [-0.01, 0.017, -0.001], [-0.007, 0.047, -0.003], [0.016, 0.01, -0.031], [-0.008, 0.02, -0.02], [0.022, 0.002, -0.007], [0.016, -0.002, 0.022], [0.028, -0.003, -0.008], [0.002, -0.011, 0.01], [-0.002, 0.003, -0.018], [0.03, 0.025, -0.025], [-0.02, -0.022, 0.01], [0.005, -0.025, -0.028], [-0.025, -0.039, 0.008]],
 "forces": [[-2.22, -2.402, -0.165], [0.423, 0.984, -1.245], [0.836, -0.644, 0.639], [-0.872, 0.697, -0.747], [0.413, 0.078, -0.763], [-0.489, 0.211, 0.473], [-0.056, 0.687, -1.354], [0.808, -1.147, 1.369], [-0.517, -0.887, 1.41], [0.414, 0.026, -0.298], [-0.452, 1.031, -0.984], [1.294, 1.067, 0.876], [0.557, 0.699, -0.627], [-0.073, 0.074, 0.1], [-0.301, -0.019, 0.689], [-0.502, -0.378, 0.273], [0.921, -0.353, 0.506], [-0.156, 0.015, 0.256], [-0.03, 0.257, -0.408]],
 "work": [[0.104], [0.02], [0.01], [0.014], [-0.001], [0.007], [-0.007], [0.032], [0.03], [-0.002], [0.0], [-0.019], [-0.009], [0.0], [0.006], [0.016], [0.003], [0.004], [0.006]]}

Sum of the work: 0.215 eV. Energy above the relaxed shape: 0.215 eV

C=C[C@H](Br)CCC(C)C:

{"atoms": ["C", "C", "C", "Br", "C", "C", "C", "C", "C", "H", "H", "H", "H", "H", "H", "H", "H", "H", "H", "H", "H", "H", "H", "H"],
 "positions": [[-2.995, 2.26, 0.016], [-2.303, 1.721, 0.956], [-1.452, 0.447, 0.687], [-2.154, -0.944, 1.8], [0.114, 0.702, 1.005], [1.002, -0.475, 0.86], [1.006, -1.101, -0.463], [1.954, -2.324, -0.573], [1.282, -0.146, -1.637], [-3.132, 1.892, -1.001], [-3.516, 3.195, 0.162], [-2.233, 2.13, 1.87], [-1.476, 0.107, -0.267], [0.12, 1.054, 1.969], [0.494, 1.48, 0.469], [0.71, -1.107, 1.596], [2.119, -0.18, 1.02], [-0.056, -1.475, -0.716], [1.959, -2.694, -1.501], [2.989, -1.797, -0.492], [1.695, -3.106, 0.147], [1.322, -0.459, -2.496], [2.131, 0.236, -1.417], [0.7, 0.739, -1.672]],
 "displacements": [[-0.024, -0.014, 0.048], [-0.063, 0.024, 0.035], [-0.051, -0.046, 0.002], [-0.005, 0.044, 0.047], [0.059, -0.01, -0.049], [0.027, 0.011, 0.012], [0.054, -0.002, 0.088], [0.043, -0.042, 0.034], [-0.02, -0.064, -0.005], [-0.119, 0.03, 0.03], [0.03, 0.028, -0.003], [-0.022, 0.019, -0.052], [0.032, -0.045, 0.075], [0.014, 0.017, -0.126], [0.097, -0.077, 0.022], [-0.01, 0.153, 0.022], [0.12, -0.01, -0.051], [0.0, 0.005, 0.028], [0.079, 0.076, 0.08], [0.053, 0.152, -0.06], [0.029, -0.081, -0.005], [0.0, 0.097, 0.117], [-0.158, -0.11, 0.03], [0.115, 0.001, 0.004]],
 "forces": [[-1.927, 1.691, -2.487], [2.421, -3.904, -2.119], [1.719, 2.787, 2.895], [-0.065, -0.576, 0.362], [-2.794, -1.546, -0.213], [2.907, 2.125, -0.957], [-2.882, -2.266, -3.304], [1.094, 3.548, 3.164], [-4.017, 1.439, 8.242], [0.38, -0.313, 0.362], [-0.124, 0.086, 0.295], [0.289, 1.274, 3.155], [-0.76, -0.836, -2.87], [0.17, 0.61, 2.608], [0.437, 2.304, -2.064], [-0.382, -2.51, 2.147], [-1.766, -0.195, 0.275], [1.197, 0.112, 0.748], [-0.314, -1.55, -3.537], [-1.242, -1.546, 0.552], [0.596, 0.326, 0.083], [0.159, -4.181, -8.747], [6.256, 2.517, 1.157], [-1.354, 0.606, 0.255]],
 "work": [[0.048], [0.16], [0.105], [0.004], [0.069], [-0.045], [0.221], [-0.003], [0.026], [0.022], [0.001], [0.073], [0.101], [0.158], [0.09], [0.166], [0.112], [-0.011], [0.213], [0.167], [0.005], [0.714], [0.615], [0.077]]}

Sum of the work: 3.091 eV. Energy above the relaxed shape: 2.902 eV

O=C=C/C=C\CO:

{"atoms": ["O", "C", "C", "C", "C", "C", "O", "H", "H", "H", "H", "H", "H"],
 "positions": [[0.794, 1.0, -3.795], [0.267, 0.771, -2.8], [-0.014, 0.504, -1.412], [0.562, -0.655, -0.648], [0.525, -0.737, 0.561], [-0.64, -0.333, 1.363], [-0.293, 0.3, 2.538], [-1.018, 1.22, -1.268], [1.398, -0.96, -1.07], [0.873, -1.56, 1.04], [-1.409, -1.093, 1.818], [-1.307, 0.425, 0.966], [0.43, 0.973, 2.337]],
 "displacements": [[0.169, 0.078, 0.011], [-0.035, 0.062, -0.086], [0.055, 0.037, 0.057], [-0.067, -0.148, -0.007], [0.192, 0.082, -0.068], [0.111, -0.124, -0.091], [-0.059, -0.128, -0.081], [-0.102, 0.182, -0.149], [-0.06, 0.06, 0.043], [-0.07, 0.001, -0.088], [0.015, -0.114, -0.01], [0.043, -0.067, 0.097], [-0.023, -0.062, 0.003]],
 "forces": [[-0.203, 0.506, -1.088], [0.438, -2.09, 5.195], [-2.831, 2.663, -4.22], [-1.426, 5.364, -8.629], [-4.448, -1.562, 8.926], [-3.358, 0.891, 1.287], [3.168, 2.224, 2.171], [2.688, -2.312, 0.482], [3.397, -2.208, -2.631], [2.484, -2.104, 1.242], [1.795, 0.315, -1.634], [-0.149, -0.32, -1.584], [-1.555, -1.37, 0.484]],
 "work": [[0.003], [0.296], [0.149], [0.319], [0.795], [0.3], [0.324], [0.383], [0.225], [0.143], [-0.004], [0.069], [-0.061]]}

Sum of the work: 2.941 eV. Energy above the relaxed shape: 3.156 eV